Calculated reaction energies (isolated molecules, 298.15 K, ±1.8 to 5 kJ/mol)

{"reaction": "O=C1CC(CO)CN1 + chlorine, ClCl ⇌ O=C1CC(Cl)(CO)CN1 + hydrogen chloride, Cl", "heat_of_reaction_kj_per_mol": -134.3, "delta_g_kj_per_mol": -129.7}
{"reaction": "O=C1CC(CO)CN1 + chlorine, ClCl ⇌ O=C1CC(CO)C(Cl)N1 + hydrogen chloride, Cl", "heat_of_reaction_kj_per_mol": -138.5, "delta_g_kj_per_mol": -135.8}
{"reaction": "C[Si](C)(C)CO[N+](=O)[O-] + chlorine, ClCl ⇌ C[Si](C)(CCl)CO[N+](=O)[O-] + hydrogen chloride, Cl", "heat_of_reaction_kj_per_mol": -104.9, "delta_g_kj_per_mol": -101.7}
{"reaction": "C[Si](C)(C)CO[N+](=O)[O-] + chlorine, ClCl ⇌ C[Si](C)(C)C(Cl)O[N+](=O)[O-] + hydrogen chloride, Cl", "heat_of_reaction_kj_per_mol": -125.5, "delta_g_kj_per_mol": -122.3}
{"reaction": "O=C(Oc1cnnc2c1CCCCS2)c1cc(C(F)(F)F)co1 + chlorine, ClCl ⇌ O=C(Oc1c(Cl)nnc2c1CCCCS2)c1cc(C(F)(F)F)co1 + hydrogen chloride, Cl", "heat_of_reaction_kj_per_mol": -112.5, "delta_g_kj_per_mol": -110.6}
{"reaction": "O=C(Oc1cnnc2c1CCCCS2)c1cc(C(F)(F)F)co1 + chlorine, ClCl ⇌ O=C(Oc1cnnc2c1CCCC(Cl)S2)c1cc(C(F)(F)F)co1 + hydrogen chloride, Cl", "heat_of_reaction_kj_per_mol": -112.7, "delta_g_kj_per_mol": -109.3}
{"reaction": "CC(=O)CN(C)C(=O)CCl + methane, C ⇌ CC(=O)CN(C)C=O + chloroethane, CCCl", "heat_of_reaction_kj_per_mol": 12.2, "delta_g_kj_per_mol": 2.5}
{"reaction": "CC(=O)CN(C)C(=O)CCl + hydrogen, [H][H] ⇌ CC(O)CN(C)C(=O)CCl", "heat_of_reaction_kj_per_mol": -62.9, "delta_g_kj_per_mol": -21.0}
{"reaction": "CSCOC(=O)c1cccc(C(C)(C)C)c1 + chlorine, ClCl ⇌ CSC(Cl)OC(=O)c1cccc(C(C)(C)C)c1 + hydrogen chloride, Cl", "heat_of_reaction_kj_per_mol": -116.5, "delta_g_kj_per_mol": -113.8}
{"reaction": "CSCOC(=O)c1cccc(C(C)(C)C)c1 + chlorine, ClCl ⇌ CSCOC(=O)c1ccc(Cl)c(C(C)(C)C)c1 + hydrogen chloride, Cl", "heat_of_reaction_kj_per_mol": -108.3, "delta_g_kj_per_mol": -104.8}
{"reaction": "Brc1cc(-c2ccccc2)ccn1 + nitric acid, O[N+](=O)[O-] ⇌ O=[N+]([O-])c1cc(-c2ccccc2)cc(Br)n1 + water, O", "heat_of_reaction_kj_per_mol": -114.7, "delta_g_kj_per_mol": -108.8}
{"reaction": "Brc1cc(-c2ccccc2)ccn1 + nitric acid, O[N+](=O)[O-] ⇌ O=[N+]([O-])c1cnc(Br)cc1-c1ccccc1 + water, O", "heat_of_reaction_kj_per_mol": -97.1, "delta_g_kj_per_mol": -91.7}
{"reaction": "OC([SiH3])C(O)CC1CCC1 + chlorine, ClCl ⇌ OC([SiH3])C(O)(Cl)CC1CCC1 + hydrogen chloride, Cl", "heat_of_reaction_kj_per_mol": -153.8, "delta_g_kj_per_mol": -148.7}
{"reaction": "OC([SiH3])C(O)CC1CCC1 + chlorine, ClCl ⇌ OC(CC1CCC1)C(O)([SiH3])Cl + hydrogen chloride, Cl", "heat_of_reaction_kj_per_mol": -148.9, "delta_g_kj_per_mol": -144.0}
{"reaction": "ClC1C=CC=C1 + hydrogen chloride, Cl ⇌ ClC1C=CC(Cl)C1", "heat_of_reaction_kj_per_mol": -59.4, "delta_g_kj_per_mol": -15.0}
{"reaction": "ClC1C=CC=C1 + hydrogen, [H][H] ⇌ ClC1C=CCC1", "heat_of_reaction_kj_per_mol": -121.2, "delta_g_kj_per_mol": -84.7}